Tautomeric equilibria (calculated, gas phase, 298.15 K, from a machine-learned potential, ±0.02 eV):

tautomer A	tautomer B	ΔH (A to B) (eV)	ΔG (A to B) (eV)	B at equilibrium (%)
CC(C)CC(=O)C[Si](C)(C)C	CC(C)CC(O)=C[Si](C)(C)C	0.523	0.527	<1
CC(C)C=C(O)C[Si](C)(C)C	CC(C)CC(O)=C[Si](C)(C)C	-0.060	-0.037	81
N=CC(O)Nc1cccc(C=O)c1	NCC(=O)Nc1cccc(C=O)c1	-1.036	-1.050	>99
NCC(O)=Nc1cccc(C=O)c1	NCC(=O)Nc1cccc(C=O)c1	-0.570	-0.570	>99
NC=C(O)Nc1cccc(C=O)c1	NCC(=O)Nc1cccc(C=O)c1	-1.002	-1.009	>99
C=C(O)ON1CCC(Cc2ccccc2)C1	CC(=O)ON1CCC(Cc2ccccc2)C1	-0.967	-1.002	>99
CN(C)N1CC(C(C)(C)C)C=C1O	CN(C)N1CC(C(C)(C)C)CC1=O	-0.961	-0.987	>99
NCc1cn[nH]c(=S)c1	NCc1cnnc(S)c1	0.225	0.203	<1
CC(=O)c1cccc(C(O)=CS(C)(=O)=O)c1	CC(=O)c1cccc(C(=O)CS(C)(=O)=O)c1	-0.183	-0.198	>99
C=C(O)c1cccc(C(=O)CS(C)(=O)=O)c1	CC(=O)c1cccc(C(=O)CS(C)(=O)=O)c1	-0.538	-0.552	>99
C=C(O)c1cccc(C(O)=CS(C)(=O)=O)c1	CC(=O)c1cccc(C(=O)CS(C)(=O)=O)c1	-0.696	-0.723	>99